Calculated positions (bohr), displacements from the relaxed shape (bohr), forces (hartree/bohr, ±0.00018) and work on the way back, half of force times distance (hartree), distorted molecules. Atoms in the order of the SMILES, hydrogens last

## C[S@](=O)/C(Cc1ccc([N+](=O)[O-])cc1)=N\O

atom x y z dx dy dz Fx Fy Fz work
C1 -4.951 -0.231 -0.265 0.003 -0.034 0.000 0.0326 0.0235 -0.0018 0.0004
S2 -4.617 -1.186 2.924 -0.024 0.051 -0.038 -0.0005 -0.0311 0.0029 0.0008
O3 -3.586 0.897 4.415 0.043 -0.040 -0.024 0.0051 0.0180 0.0072 0.0003
C4 -1.876 -3.232 2.319 -0.024 -0.016 -0.035 0.0194 0.0188 0.0130 0.0006
C5 0.665 -2.206 3.152 -0.006 -0.017 0.024 0.0049 -0.0082 -0.0134 0.0001
C6 1.651 -0.343 1.226 0.024 -0.036 0.024 -0.0063 0.0089 -0.0015 0.0003
C7 2.542 -1.122 -1.137 0.028 0.046 -0.009 -0.0081 -0.0238 0.0041 0.0007
C8 3.283 0.522 -3.012 -0.078 0.004 -0.066 0.0206 0.0130 -0.0094 0.0005
C9 3.353 3.087 -2.411 0.052 0.008 -0.021 -0.0286 0.0068 0.0366 0.0011
N10 4.170 4.933 -4.301 -0.020 0.051 0.002 0.0163 -0.0706 -0.0324 0.0020
O11 4.927 3.969 -6.354 0.022 -0.057 -0.026 -0.0113 0.0244 0.0262 0.0012
O12 4.152 7.104 -3.768 -0.007 -0.021 -0.010 -0.0003 0.0451 0.0043 0.0005
C13 2.400 4.020 -0.008 -0.027 0.025 0.090 0.0161 -0.0624 -0.0497 0.0032
C14 1.501 2.226 1.737 -0.080 -0.053 0.038 0.0250 0.0225 -0.0307 0.0022
N15 -1.954 -5.410 1.352 0.049 0.014 -0.049 -0.0038 -0.0076 0.0017 0.0002
O16 -4.453 -5.977 0.800 0.044 0.026 0.085 -0.0111 -0.0464 -0.0219 0.0018
H17 -6.519 1.017 -0.303 0.042 -0.065 -0.030 -0.0137 0.0131 -0.0021 0.0007
H18 -5.254 -1.786 -1.462 0.069 0.055 -0.022 -0.0066 -0.0241 -0.0117 0.0008
H19 -3.191 0.739 -0.883 0.053 -0.047 -0.043 -0.0129 -0.0032 0.0057 0.0004
H20 0.496 -1.333 4.993 0.008 -0.054 0.031 -0.0007 0.0024 0.0020 0.0000
H21 2.032 -3.763 3.243 0.064 0.017 -0.036 -0.0082 -0.0001 0.0025 0.0003
H22 2.575 -3.144 -1.558 0.042 0.031 -0.038 -0.0003 0.0055 0.0027 0.0000
H23 4.059 -0.127 -4.840 -0.001 -0.019 -0.085 -0.0099 0.0047 0.0148 0.0007
H24 2.471 5.966 0.187 0.062 -0.038 -0.058 -0.0035 0.0326 0.0135 0.0011
H25 0.871 2.970 3.454 0.040 0.025 -0.023 -0.0134 0.0016 0.0255 0.0005
H26 -4.387 -7.776 0.194 -0.017 -0.041 0.010 -0.0009 0.0365 0.0120 0.0007

Sum of the work: 0.0209 hartree. Energy above the relaxed shape: 0.0214 hartree

## C=C(CO/C=C\F)c1ccc(C#N)cc1

atom x y z dx dy dz Fx Fy Fz work
C1 3.191 3.658 -0.069 -0.036 0.132 0.077 -0.0386 -0.0815 0.0861 0.0014
C2 1.489 1.934 1.036 -0.151 0.028 0.061 0.0432 0.0436 -0.0202 0.0033
C3 2.452 0.849 3.561 0.067 0.140 0.115 -0.0840 -0.0513 -0.0106 0.0070
O4 2.785 -2.082 3.338 -0.101 -0.146 0.110 -0.0038 0.0508 0.0154 0.0027
C5 4.912 -2.548 2.175 -0.054 -0.055 0.340 0.0527 -0.0702 -0.0913 0.0150
C6 5.487 -4.519 0.490 0.273 0.163 -0.142 -0.1757 0.0161 0.1134 0.0307
F7 3.551 -6.533 0.534 0.182 -0.115 -0.109 0.0332 0.0324 -0.0073 -0.0016
C8 -1.132 1.314 -0.252 -0.292 0.066 -0.112 0.1679 -0.0175 0.1202 0.0318
C9 -2.441 3.020 -1.330 -0.265 -0.014 0.234 0.0335 0.1426 -0.0614 0.0126
C10 -4.503 2.412 -2.513 -0.016 -0.037 0.125 -0.1191 -0.0086 -0.0423 0.0015
C11 -5.721 -0.134 -2.162 -0.201 -0.179 0.130 0.1520 0.1025 0.0305 0.0225
C12 -7.871 -0.347 -3.310 0.041 0.227 0.094 -0.1280 -0.0571 -0.0562 0.0117
N13 -9.761 -1.066 -4.206 0.083 0.002 0.101 0.0100 0.0159 0.0027 -0.0006
C14 -4.169 -1.765 -0.902 0.058 -0.018 -0.047 -0.0369 -0.0477 0.0337 0.0014
C15 -1.905 -0.936 0.285 0.006 0.208 0.068 -0.0560 -0.1344 -0.0130 0.0146
H16 5.023 4.138 0.529 0.011 0.127 -0.194 0.0180 -0.0015 0.0221 0.0021
H17 2.843 4.347 -1.730 0.043 -0.037 0.219 -0.0285 0.0425 -0.0962 0.0119
H18 0.870 0.840 5.009 0.010 0.002 0.188 0.0232 0.0065 -0.0149 0.0013
H19 4.092 1.774 4.193 0.041 0.108 -0.009 0.0229 0.0042 0.0068 -0.0007
H20 6.411 -1.305 1.761 -0.076 -0.178 -0.014 0.0118 0.0383 0.0187 0.0040
H21 6.908 -5.201 -0.425 0.021 0.029 -0.037 0.0942 -0.0250 -0.0500 -0.0016
H22 -1.292 4.854 -1.659 0.123 -0.062 0.136 -0.0355 -0.0233 0.0048 0.0011
H23 -5.611 3.904 -3.605 -0.101 0.063 0.121 0.0159 -0.0251 0.0146 0.0007
H24 -5.089 -3.686 -0.496 -0.056 -0.083 0.094 0.0258 0.0257 -0.0059 0.0021
H25 -0.889 -2.527 1.168 0.019 0.026 -0.131 0.0017 0.0222 0.0003 -0.0003

Sum of the work: 0.1749 hartree. Energy above the relaxed shape: 0.1736 hartree

## CC(C)[C@H]1O[C@@H]1C#N

atom x y z dx dy dz Fx Fy Fz work
C1 1.025 2.353 2.834 0.000 0.000 0.000 -0.0603 -0.0305 -0.0106 0.0000
C2 1.086 0.892 0.354 0.000 0.000 0.000 -0.0018 -0.0003 0.0002 0.0000
C3 3.129 -1.136 0.362 0.000 0.000 0.000 0.0006 0.0001 0.0002 0.0000
C4 -1.447 -0.296 -0.114 0.000 0.000 0.000 -0.0001 -0.0002 -0.0010 0.0000
O5 -3.440 1.340 -0.915 0.000 0.000 0.000 0.0005 -0.0002 -0.0001 0.0000
C6 -2.505 -0.478 -2.673 0.000 0.000 0.000 -0.0007 0.0000 0.0009 0.0000
C7 -4.224 -2.510 -3.320 0.000 0.000 0.000 0.0011 0.0012 0.0003 0.0000
N8 -5.557 -4.155 -3.855 0.000 0.000 0.000 -0.0009 -0.0011 -0.0004 0.0000
H9 0.665 1.079 4.415 0.000 0.000 0.000 -0.0012 -0.0006 -0.0004 0.0000
H10 2.684 3.212 3.144 -0.145 -0.075 -0.026 0.0635 0.0327 0.0115 0.0060
H11 -0.455 3.783 2.810 0.000 0.000 0.000 -0.0008 -0.0010 -0.0002 0.0000
H12 1.437 2.216 -1.193 0.000 0.000 0.000 0.0000 0.0000 0.0000 0.0000
H13 4.976 -0.295 0.701 0.000 0.000 0.000 -0.0002 -0.0002 -0.0001 0.0000
H14 2.782 -2.511 1.859 0.000 0.000 0.000 -0.0001 -0.0001 0.0001 0.0000
H15 3.200 -2.149 -1.429 0.000 0.000 0.000 0.0000 0.0000 -0.0001 0.0000
H16 -2.052 -1.715 1.242 0.000 0.000 0.000 0.0001 0.0002 -0.0001 0.0000
H17 -1.451 0.290 -4.247 0.000 0.000 0.000 0.0002 0.0001 -0.0003 0.0000

Sum of the work: 0.0060 hartree. Energy above the relaxed shape: 0.0055 hartree

## C#CC[C@H](O)/C=C/CC=C

atom x y z dx dy dz Fx Fy Fz work
C1 5.133 -1.495 -1.961 -0.022 0.006 -0.036 0.0096 -0.0400 -0.0308 -0.0003
C2 4.721 0.153 -0.510 0.012 -0.062 -0.014 -0.0129 0.0493 0.0372 0.0019
C3 4.135 2.306 1.180 0.013 -0.002 -0.024 -0.0048 -0.0129 0.0044 0.0001
C4 1.452 3.351 0.766 -0.011 0.006 -0.011 0.0114 0.0048 0.0066 0.0001
O5 1.278 5.540 2.378 -0.033 0.010 0.032 0.0273 -0.0158 -0.0051 0.0006
C6 -0.495 1.458 1.418 0.046 -0.013 -0.024 -0.0093 -0.0072 0.0106 0.0003
C7 -2.193 0.583 -0.219 0.042 -0.011 -0.018 -0.0049 -0.0026 0.0203 0.0003
C8 -4.193 -1.278 0.458 0.033 0.036 0.053 -0.0146 -0.0077 -0.0257 0.0011
C9 -3.835 -3.790 -0.899 0.029 0.014 0.023 -0.0246 0.0186 0.0186 0.0000
C10 -1.787 -4.509 -2.064 -0.019 0.001 0.062 0.0322 -0.0091 -0.0208 0.0010
H11 5.521 -3.059 -3.168 -0.054 -0.040 -0.001 -0.0004 0.0031 0.0009 0.0001
H12 5.482 3.809 0.927 0.017 -0.034 0.005 0.0056 0.0067 -0.0046 0.0001
H13 4.324 1.727 3.172 0.037 0.029 0.005 -0.0027 -0.0001 -0.0068 0.0001
H14 1.248 3.885 -1.216 -0.020 0.010 -0.002 0.0001 0.0017 -0.0009 0.0000
H15 -0.386 6.139 2.328 0.017 0.025 0.020 -0.0239 0.0069 -0.0017 0.0001
H16 -0.560 0.766 3.386 -0.004 -0.060 -0.006 0.0031 0.0054 -0.0103 0.0001
H17 -2.200 1.205 -2.132 -0.048 -0.039 0.015 0.0024 0.0053 -0.0136 0.0003
H18 -6.084 -0.548 -0.160 -0.004 0.015 -0.044 0.0140 -0.0033 0.0066 0.0002
H19 -4.333 -1.675 2.451 -0.044 -0.042 0.005 0.0022 0.0037 0.0096 0.0001
H20 -5.463 -5.002 -0.840 -0.009 0.092 0.001 -0.0039 -0.0063 0.0005 0.0003
H21 -1.657 -6.330 -2.988 -0.009 0.009 0.032 -0.0022 0.0000 0.0012 0.0000
H22 -0.117 -3.322 -2.238 0.013 -0.031 -0.010 -0.0036 -0.0007 0.0037 0.0000

Sum of the work: 0.0062 hartree. Energy above the relaxed shape: 0.0062 hartree

## C=C(C)/C=C/C=N/N(C)C

atom x y z dx dy dz Fx Fy Fz work
C1 2.266 4.652 -6.198 0.000 0.000 0.000 -0.0001 0.0005 -0.0008 0.0000
C2 0.515 3.350 -4.906 0.000 0.000 0.000 -0.0006 -0.0001 0.0000 0.0000
C3 -2.215 3.377 -5.674 0.000 0.000 0.000 -0.0001 0.0001 0.0006 0.0000
C4 1.251 1.872 -2.705 0.000 0.000 0.000 -0.0005 -0.0002 0.0000 0.0000
C5 -0.337 0.493 -1.271 0.000 0.000 0.000 0.0004 0.0000 0.0001 0.0000
C6 0.499 -0.932 0.904 0.000 0.000 0.000 -0.0002 0.0004 -0.0001 0.0000
N7 -1.138 -2.225 2.167 0.000 0.000 0.000 0.0014 0.0005 -0.0001 0.0000
N8 -0.377 -3.686 4.143 0.000 0.000 0.000 0.0010 -0.0042 0.0066 0.0000
C9 2.062 -3.189 5.275 0.000 0.000 0.000 0.0045 -0.0418 0.0578 0.0000
C10 -2.417 -4.032 5.940 0.000 0.000 0.000 -0.0012 0.0001 0.0002 0.0000
H11 4.230 4.626 -5.635 0.000 0.000 0.000 0.0002 0.0000 0.0002 0.0000
H12 1.766 5.763 -7.839 0.000 0.000 0.000 0.0002 -0.0002 0.0003 0.0000
H13 -3.395 4.135 -4.163 0.000 0.000 0.000 0.0002 -0.0001 -0.0004 0.0000
H14 -2.484 4.530 -7.354 0.000 0.000 0.000 0.0000 0.0000 0.0001 0.0000
H15 -2.886 1.471 -6.074 0.000 0.000 0.000 0.0000 -0.0001 -0.0002 0.0000
H16 3.242 1.908 -2.215 0.000 0.000 0.000 0.0005 0.0001 0.0001 0.0000
H17 -2.336 0.397 -1.693 0.000 0.000 0.000 -0.0001 0.0000 0.0000 0.0000
H18 2.498 -0.876 1.375 0.000 0.000 0.000 0.0004 0.0001 -0.0003 0.0000
H19 2.303 -4.728 7.442 0.056 -0.355 0.500 -0.0072 0.0516 -0.0725 0.0275
H20 3.582 -3.663 3.975 0.000 0.000 0.000 0.0008 -0.0037 0.0038 0.0000
H21 2.258 -1.199 5.833 0.000 0.000 0.000 0.0001 -0.0029 0.0051 0.0000
H22 -1.983 -5.633 7.153 0.000 0.000 0.000 0.0001 0.0000 0.0000 0.0000
H23 -2.705 -2.354 7.119 0.000 0.000 0.000 0.0001 -0.0001 0.0000 0.0000
H24 -4.140 -4.409 4.895 0.000 0.000 0.000 -0.0001 0.0001 -0.0005 0.0000

Sum of the work: 0.0275 hartree. Energy above the relaxed shape: 0.0371 hartree